# Computed bond lengths and angles (gas phase, atoms numbered as in the SMILES, hydrogens last)

## C(=C/c1cnsn1)/c1conn1

bond: length (Å)
C1=C2: 1.346
C2-C3: 1.452
C3:C4: 1.428
C4:N5: 1.317
N5:S6: 1.626
S6:N7: 1.625
C1-C8: 1.446
C8:C9: 1.363
C9:O10: 1.326
O10:N11: 1.436
N11:N12: 1.247
N7:C3: 1.331
N12:C8: 1.390

angle: value (degrees)
C2-C1-C8: 132.1
C1-C2-C3: 130.9
C2-C3-C4: 122.2
C2-C3-N7: 125.7
C4-C3-N7: 112.1
C3-C4-N5: 114.5
C4-N5-S6: 106.6
N5-S6-N7: 99.2
S6-N7-C3: 107.5
C1-C8-C9: 136.9
C1-C8-N12: 117.7
C9-C8-N12: 105.3
C8-C9-O10: 109.3
C9-O10-N11: 106.2

## C(=C\c1cnsn1)/c1conn1

bond: length (Å)
C1=C2: 1.341
C2-C3: 1.456
C3:C4: 1.423
C4:N5: 1.321
N5:S6: 1.626
S6:N7: 1.620
C1-C8: 1.446
C8:C9: 1.358
C9:O10: 1.330
O10:N11: 1.434
N11:N12: 1.249
N7:C3: 1.330
N12:C8: 1.386

angle: value (degrees)
C2-C1-C8: 123.0
C1-C2-C3: 123.3
C2-C3-C4: 124.7
C2-C3-N7: 122.8
C4-C3-N7: 112.6
C3-C4-N5: 114.3
C4-N5-S6: 106.5
N5-S6-N7: 99.5
S6-N7-C3: 107.2
C1-C8-C9: 131.2
C1-C8-N12: 123.2
C9-C8-N12: 105.6
C8-C9-O10: 109.5
C9-O10-N11: 105.7

## CCc1cc(C#N)oc1N

bond: length (Å)
C1-C2: 1.528
C2-C3: 1.494
C3:C4: 1.428
C4:C5: 1.359
C5-C6: 1.412
C6#N7: 1.160
C5:O8: 1.375
O8:C9: 1.349
C9-N10: 1.378
C9:C3: 1.366

angle: value (degrees)
C1-C2-C3: 112.7
C2-C3-C4: 127.9
C2-C3-C9: 127.3
C4-C3-C9: 104.8
C3-C4-C5: 107.1
C4-C5-C6: 132.6
C4-C5-O8: 110.0
C6-C5-O8: 117.4
C5-C6-N7: 178.9
C5-O8-C9: 106.1
O8-C9-N10: 115.4
O8-C9-C3: 112.0
N10-C9-C3: 132.5

## O=C(N[C@@H](O)C1CCCCC1)c1ccc2c(c1)NCCC2

bond: length (Å)
O1=C2: 1.227
C2-N3: 1.359
N3-C4: 1.451
C4-O5: 1.408
C4-C6: 1.519
C6-C7: 1.529
C7-C8: 1.526
C8-C9: 1.524
C9-C10: 1.524
C10-C11: 1.524
C2-C12: 1.492
C12:C13: 1.397
C13:C14: 1.387
C14:C15: 1.393
C15:C16: 1.404
C16:C17: 1.397
C16-N18: 1.390
N18-C19: 1.451
C19-C20: 1.518
C20-C21: 1.524
C11-C6: 1.527
C17:C12: 1.387
C21-C15: 1.509

angle: value (degrees)
O1-C2-N3: 121.0
O1-C2-C12: 122.0
N3-C2-C12: 117.0
C2-N3-C4: 118.6
N3-C4-O5: 111.7
N3-C4-C6: 110.7
O5-C4-C6: 109.2
C4-C6-C7: 113.0
C4-C6-C11: 110.2
C7-C6-C11: 110.2
C6-C7-C8: 110.9
C7-C8-C9: 111.2
C8-C9-C10: 110.8
C9-C10-C11: 111.0

## CC(=O)OC[C@@H](O)[C@@H](O)[C@H]1CO1

bond: length (Å)
C1-C2: 1.497
C2=O3: 1.211
C2-O4: 1.335
O4-C5: 1.445
C5-C6: 1.516
C6-O7: 1.413
C6-C8: 1.531
C8-O9: 1.410
C8-C10: 1.511
C10-C11: 1.457
C11-O12: 1.440
O12-C10: 1.437

angle: value (degrees)
C1-C2-O3: 124.5
C1-C2-O4: 111.7
O3-C2-O4: 123.9
C2-O4-C5: 117.3
O4-C5-C6: 113.4
C5-C6-O7: 113.3
C5-C6-C8: 109.6
O7-C6-C8: 106.5
C6-C8-O9: 111.1
C6-C8-C10: 109.9
O9-C8-C10: 110.5
C8-C10-C11: 120.8
C8-C10-O12: 113.2
C11-C10-O12: 59.7

## CC(=O)OC[C@@H](O)[C@H](O)[C@H]1CO1

bond: length (Å)
C1-C2: 1.497
C2=O3: 1.211
C2-O4: 1.334
O4-C5: 1.444
C5-C6: 1.521
C6-O7: 1.416
C6-C8: 1.527
C8-O9: 1.411
C8-C10: 1.501
C10-C11: 1.458
C11-O12: 1.433
O12-C10: 1.431

angle: value (degrees)
C1-C2-O3: 124.7
C1-C2-O4: 111.4
O3-C2-O4: 123.9
C2-O4-C5: 117.5
O4-C5-C6: 113.5
C5-C6-O7: 113.0
C5-C6-C8: 111.1
O7-C6-C8: 105.0
C6-C8-O9: 109.7
C6-C8-C10: 112.8
O9-C8-C10: 106.5
C8-C10-C11: 120.1
C8-C10-O12: 116.0
C11-C10-O12: 59.5